**Conformers (computed, gas phase, atoms numbered as in the SMILES, hydrogens last, machine-learned potential, ±0.1 kcal/mol)**

C=C[C@@H](OC(=O)CCF)OC(F)(F)F

conformer	shape	ΔE (kcal/mol)
1	C1-C2-C3-O4 119°; C2-C3-O4-C5 -131°; C3-O4-C5-O6 4°; O4-C5-C7-C8 -177°; C5-C7-C8-F9 180°	0.00
2	C1-C2-C3-O4 113°; C2-C3-O4-C5 -100°; C3-O4-C5-O6 2°; O4-C5-C7-C8 -177°; C5-C7-C8-F9 179°	0.16
3	C1-C2-C3-O4 112°; C2-C3-O4-C5 -100°; C3-O4-C5-O6 1°; O4-C5-C7-C8 151°; C5-C7-C8-F9 -69°	0.27
4	C1-C2-C3-O4 -123°; C2-C3-O4-C5 -94°; C3-O4-C5-O6 4°; O4-C5-C7-C8 180°; C5-C7-C8-F9 179°	0.62
5	C1-C2-C3-O4 124°; C2-C3-O4-C5 -158°; C3-O4-C5-O6 5°; O4-C5-C7-C8 -179°; C5-C7-C8-F9 -180°	0.97

O=C(O)[C@@H](NCCO)C(F)F

conformer	shape	ΔE (kcal/mol)
1	O1-C2-O3-H12 -3°; O1-C2-C4-N5 -22°; C2-C4-N5-C6 -71°; C4-N5-C6-C7 -84°; N5-C6-C7-O8 -56°; hydrogen bond O8-H···N5 2.26 Å	0.00
2	O1-C2-O3-H12 2°; O1-C2-C4-N5 141°; C2-C4-N5-C6 -63°; C4-N5-C6-C7 -170°; N5-C6-C7-O8 59°	0.87
3	O1-C2-O3-H12 2°; O1-C2-C4-N5 141°; C2-C4-N5-C6 -64°; C4-N5-C6-C7 -83°; N5-C6-C7-O8 -56°; hydrogen bond O8-H···N5 2.27 Å	1.21
4	O1-C2-O3-H12 -1°; O1-C2-C4-N5 -57°; C2-C4-N5-C6 -69°; C4-N5-C6-C7 167°; N5-C6-C7-O8 -61°	1.47
5	O1-C2-O3-H12 179°; O1-C2-C4-N5 -177°; C2-C4-N5-C6 -123°; C4-N5-C6-C7 -70°; N5-C6-C7-O8 178°; hydrogen bond O3-H···N5 1.89 Å	1.67

CC[C@@H](O)Cc1nc(SC)c(S(C)(=O)=O)[nH]1

conformer	shape	ΔE (kcal/mol)
1	C1-C2-C3-O4 -179°; C2-C3-O4-H23 -48°; C2-C3-C5-C6 -54°; C3-C5-C6-N7 123°; N7-C8-S9-C10 16°; hydrogen bond N16-H···O4 2.26 Å	0.00
2	C1-C2-C3-O4 61°; C2-C3-O4-H23 180°; C2-C3-C5-C6 178°; C3-C5-C6-N7 23°; N7-C8-S9-C10 17°; hydrogen bond O4-H···N7 2.01 Å	0.01
3	C1-C2-C3-O4 62°; C2-C3-O4-H23 -55°; C2-C3-C5-C6 -58°; C3-C5-C6-N7 128°; N7-C8-S9-C10 16°; hydrogen bond N16-H···O4 2.20 Å	0.29
4	C1-C2-C3-O4 172°; C2-C3-O4-H23 178°; C2-C3-C5-C6 177°; C3-C5-C6-N7 28°; N7-C8-S9-C10 13°; hydrogen bond O4-H···N7 2.00 Å	0.53
5	C1-C2-C3-O4 175°; C2-C3-O4-H23 75°; C2-C3-C5-C6 -59°; C3-C5-C6-N7 -46°; N7-C8-S9-C10 -12°; hydrogen bond O4-H···N7 2.05 Å	0.83